# Computed conformers (isolated molecules, atoms numbered as in the SMILES, hydrogens last, from a machine-learned potential, ±0.4 kJ/mol)

## OCc1cccc(CCC2CCCCC2)c1

conformer: shape | relative energy (kJ/mol)
- 1: H17-O1-C2-C3 55°; O1-C2-C3-C4 -131°; C6-C7-C8-C9 68°; C7-C8-C9-C10 56°; C8-C9-C10-C11 61°; C9 on C10 equatorial | 0.00
- 2: H17-O1-C2-C3 55°; O1-C2-C3-C4 -132°; C6-C7-C8-C9 -73°; C7-C8-C9-C10 -60°; C8-C9-C10-C11 173°; C9 on C10 equatorial | 0.19
- 3: H17-O1-C2-C3 53°; O1-C2-C3-C4 49°; C6-C7-C8-C9 94°; C7-C8-C9-C10 -176°; C8-C9-C10-C11 172°; C9 on C10 equatorial | 2.47
- 4: H17-O1-C2-C3 51°; O1-C2-C3-C4 54°; C6-C7-C8-C9 -62°; C7-C8-C9-C10 -65°; C8-C9-C10-C11 -50°; C9 on C10 equatorial | 8.88
- 5: H17-O1-C2-C3 -173°; O1-C2-C3-C4 22°; C6-C7-C8-C9 -150°; C7-C8-C9-C10 169°; C8-C9-C10-C11 61°; C9 on C10 equatorial | 11.51

## OCc1cccc(NCc2ccnc(/C=N/c3cnccn3)c2)c1

- 1: H25-O1-C2-C3 61°; O1-C2-C3-C4 -145°; C6-C7-N8-C9 141°; C7-N8-C9-C10 -56°; N8-C9-C10-C11 -81°; hydrogen bond O1-H···N16 2.03 Å | 0.00
- 2: H25-O1-C2-C3 72°; O1-C2-C3-C4 -150°; C6-C7-N8-C9 142°; C7-N8-C9-C10 -56°; N8-C9-C10-C11 -82°; hydrogen bond O1-H···N16 2.09 Å | 9.08
- 3: H25-O1-C2-C3 -58°; O1-C2-C3-C4 140°; C6-C7-N8-C9 -15°; C7-N8-C9-C10 -62°; N8-C9-C10-C11 -16° | 16.31
- 4: H25-O1-C2-C3 -54°; O1-C2-C3-C4 -49°; C6-C7-N8-C9 -18°; C7-N8-C9-C10 -173°; N8-C9-C10-C11 -64° | 19.61
- 5: H25-O1-C2-C3 58°; O1-C2-C3-C4 -140°; C6-C7-N8-C9 18°; C7-N8-C9-C10 176°; N8-C9-C10-C11 -138° | 20.34

## OCc1cccc2cc(F)cc(C(F)(F)F)c12

- 1: H18-O1-C2-C3 -82°; O1-C2-C3-C4 -92°; C11-C12-C13-F14 -122° | 0.00
- 2: H18-O1-C2-C3 -69°; O1-C2-C3-C4 -22°; C11-C12-C13-F14 104° | 0.00
- 3: H18-O1-C2-C3 179°; O1-C2-C3-C4 -12°; C11-C12-C13-F14 -6° | 2.02
- 4: H18-O1-C2-C3 54°; O1-C2-C3-C4 -99°; C11-C12-C13-F14 -124° | 3.55
- 5: H18-O1-C2-C3 -153°; O1-C2-C3-C4 -132°; C11-C12-C13-F14 -35° | 15.53

## OCc1cccc2cc(S)c3ncsc3c12

- 1: H17-O1-C2-C3 51°; O1-C2-C3-C4 -111°; C8-C9-S10-H24 -180° | 0.00
- 2: H17-O1-C2-C3 69°; O1-C2-C3-C4 4°; C8-C9-S10-H24 179° | 4.13
- 3: H17-O1-C2-C3 179°; O1-C2-C3-C4 0°; C8-C9-S10-H24 180° | 4.57
- 4: H17-O1-C2-C3 -70°; O1-C2-C3-C4 -5°; C8-C9-S10-H24 0° | 11.00
- 5: H17-O1-C2-C3 -179°; O1-C2-C3-C4 0°; C8-C9-S10-H24 0° | 11.34

## OCc1cccc2ccc3cn[nH]c3c12

- 1: H16-O1-C2-C3 49°; O1-C2-C3-C4 -117°; hydrogen bond N13-H···O1 1.96 Å | 0.00
- 2: H16-O1-C2-C3 160°; O1-C2-C3-C4 -116°; hydrogen bond N13-H···O1 1.96 Å | 8.38
- 3: H16-O1-C2-C3 67°; O1-C2-C3-C4 4° | 18.57

## OCc1ccccc1B(O)O

- 1: H12-O1-C2-C3 72°; O1-C2-C3-C4 101°; C7-C8-B9-O10 -146°; C8-B9-O10-H19 -180°; C8-B9-O11-H20 6°; hydrogen bond O1-H···O10 2.01 Å | 0.00
- 2: H12-O1-C2-C3 177°; O1-C2-C3-C4 -106°; C7-C8-B9-O10 -35°; C8-B9-O10-H19 -5°; C8-B9-O11-H20 -1°; hydrogen bond O11-H···O1 1.86 Å | 2.51
- 3: H12-O1-C2-C3 177°; O1-C2-C3-C4 -6°; C7-C8-B9-O10 21°; C8-B9-O10-H19 5°; C8-B9-O11-H20 180° | 10.41
- 4: H12-O1-C2-C3 73°; O1-C2-C3-C4 104°; C7-C8-B9-O10 -162°; C8-B9-O10-H19 -179°; C8-B9-O11-H20 -177°; hydrogen bond O1-H···O10 2.03 Å | 12.25
- 5: H12-O1-C2-C3 56°; O1-C2-C3-C4 -124°; C7-C8-B9-O10 41°; C8-B9-O10-H19 -176°; C8-B9-O11-H20 -177° | 19.20